Electron affinities of radicals, calculated (isolated molecules, 298.15 K, ±0.03 eV)

radical: anion; electron affinity (eV)
- COC(=O)c1cccc([N]C(=O)CO)c1: COC(=O)c1cccc([N-]C(=O)CO)c1; 3.269
- COC(=O)c1cccc(NC(=O)[CH]O)c1: COC(=O)c1cccc(NC(=O)[CH-]O)c1; 1.497
- [CH2]C(=O)Oc1ccc2nc(C#N)[nH]c2c1: [CH2-]C(=O)Oc1ccc2nc(C#N)[nH]c2c1; 2.584
- CC(=O)Oc1ccc2c(c1)[N]C(C#N)=N2: CC(=O)Oc1ccc2nc(C#N)[n-]c2c1; 3.982
- [CH2]C(=O)CC(=O)CC=O: [CH2-]C(=O)CC(=O)CC=O; 2.586
- CC(=O)[CH]C(=O)CC=O: CC(=O)[CH-]C(=O)CC=O; 3.129
- CC(=O)CC(=O)[CH]C=O: CC(=O)CC(=O)[CH-]C=O; 3.159
- [CH2]C(=O)Oc1ccc(C2CC2)cc1C(C)C: [CH2-]C(=O)Oc1ccc(C2CC2)cc1C(C)C; 2.146
- CN(C)C=NC[O]: CN(C)C=NC[O-]; 2.090